## Calculated bond strengths of CC(C)C(C)CCN (isolated molecules, 298.15 K, from a machine-learned potential, ±1.9 kJ/mol)

bond: radicals formed, bond dissociation enthalpy (kJ/mol)
- C-H: [CH2]C(C)C(C)CCN + hydrogen atom ([H]), 423.1
- C-H: [CH2]C(CCN)C(C)C + hydrogen atom ([H]), 422.1
- N-H: CC(C)C(C)CC[NH] + hydrogen atom ([H]), 416.0
- C-H: CC(C)C(C)[CH]CN + hydrogen atom ([H]), 411.8
- C-H: C[C](CCN)C(C)C + hydrogen atom ([H]), 402.7
- C-H: C[C](C)C(C)CCN + hydrogen atom ([H]), 400.2
- C-H: CC(C)C(C)C[CH]N + hydrogen atom ([H]), 382.1
- C-C: methyl radical ([CH3]) + C[CH]C(C)CCN, 364.3
- C-C: CC(C)[CH]CCN + methyl radical ([CH3]), 363.0
- C-C: C[CH]C(C)C + [CH2]CN, 360.5
- C-N: [CH2]CC(C)C(C)C + amino radical ([NH2]), 356.2
- C-C: isopropyl radical (C[CH]C) + C[CH]CCN, 350.8
- C-C: [CH2]C(C)C(C)C + [CH2]N, 338.8